Computed isomers (isolated molecules, 298.15 K)

**C10H10N4O2 (±0.7 kcal/mol)**

| isomer | enthalpy above the lowest of these (kcal/mol) |
| --- | --- |
| NC(=O)c1cc(NCc2ccco2)ncn1 | 0.0 |
| CC(=O)c1cnncc1[C@H](O)c1ccn[nH]1 | 45.3 |
| O=C(COCc1cc[nH]c1)c1ccnnn1 | 72.9 |

**C4H8BNO (±0.3 kcal/mol)**

| isomer | enthalpy above the lowest of these (kcal/mol) |
| --- | --- |
| N#CCBCCO | 0.0 |
| N#CCCBCO | 6.2 |
| COCCBC#N | 6.5 |

**C6H9NO3 (±0.5 kcal/mol)**

| isomer | enthalpy above the lowest of these (kcal/mol) |
| --- | --- |
| N#CC[C@H](CCO)C(=O)O | 0.0 |
| N#C[C@H](CCCO)C(=O)O | 4.0 |
| COC[C@H](CC#N)C(=O)O | 8.8 |
| COC(=O)C[C@H](C#N)OC | 21.1 |
| COC[C@H](C#N)C(=O)OC | 24.0 |
| O=C[C@H](CC1CC1)[N+](=O)[O-] | 93.8 |

**C11H18N2O (±0.2 kcal/mol)**

| isomer | enthalpy above the lowest of these (kcal/mol) |
| --- | --- |
| N#C[C@]12CCCN[C@@H]1CCC[C@@H](O)C2 | 0.0 |
| N#C[C@]12CCCN[C@@H]1CCC[C@H](O)C2 | 0.0 |
| N#C[C@]12CCCN[C@H]1CCC[C@@H](O)C2 | 3.2 |
| N#C[C@]12CCCN[C@H]1CCC[C@H](O)C2 | 3.8 |